**Conformers, calculated (gas phase, atoms numbered as in the SMILES, hydrogens last, ±0.4 kJ/mol)**

O=C1N[C@@H](C(F)F)[C@H]1F:

conformer,shape,relative energy (kJ/mol)
1,N3-C4-C5-F6 -63°,0.0
2,N3-C4-C5-F6 -75°,5.3
3,N3-C4-C5-F6 172°,13.7

O=C1N[C@@H](C(F)F)[C@H]1c1ccc(F)cc1:

conformer,shape,relative energy (kJ/mol)
1,N3-C4-C5-F6 -179°; C4-C8-C9-C10 -82°,0.0
2,N3-C4-C5-F6 -75°; C4-C8-C9-C10 97°,6.3
3,N3-C4-C5-F6 175°; C4-C8-C9-C10 104°,14.2

O=C1N[C@@H](C2CC2)[C@@H]1B(O)O:

conformer,shape,relative energy (kJ/mol)
1,N3-C4-C5-C6 -96°; C4-C8-B9-O10 -130°; C8-B9-O10-H20 5°; C8-B9-O11-H21 -180°; hydrogen bond O10-H···O1 2.18 Å,0.0
2,N3-C4-C5-C6 142°; C4-C8-B9-O10 53°; C8-B9-O10-H20 179°; C8-B9-O11-H21 4°; hydrogen bond O11-H···O1 2.15 Å,4.1
3,N3-C4-C5-C6 -163°; C4-C8-B9-O10 157°; C8-B9-O10-H20 176°; C8-B9-O11-H21 -176°,25.7

O=C1N[C@@H](C2CC2)[C@H]1B(O)O:

conformer,shape,relative energy (kJ/mol)
1,N3-C4-C5-C6 33°; C4-C8-B9-O10 124°; C8-B9-O10-H20 -3°; C8-B9-O11-H21 -178°; hydrogen bond O10-H···O1 2.17 Å,0.0
2,N3-C4-C5-C6 -160°; C4-C8-B9-O10 126°; C8-B9-O10-H20 -3°; C8-B9-O11-H21 -178°; hydrogen bond O10-H···O1 2.12 Å,0.6
3,N3-C4-C5-C6 -162°; C4-C8-B9-O10 135°; C8-B9-O10-H20 -6°; C8-B9-O11-H21 5°; hydrogen bond O10-H···O1 2.22 Å,7.7